**Reaction enthalpies from bond strengths, computed (gas phase, 298.15 K, bond dissociation enthalpies in kcal/mol, from a machine-learned potential, ±0.6 kcal/mol)**

O=Cc1cccc(NC(=O)CC2CC2)c1 + methane, C → acetaldehyde, CC=O + O=C(CC1CC1)Nc1ccccc1: ΔH 7.4 kcal/mol
  broken: C-C in O=Cc1cccc(NC(=O)CC2CC2)c1 99.6, C-H in methane, C 104.7
  formed: C-C in acetaldehyde, CC=O 84.4, C-H in O=C(CC1CC1)Nc1ccccc1 112.5

CN(C)CC(=O)CCCO + hydrogen chloride, Cl → CN(C)C(Cl)C(=O)CCCO + hydrogen, [H][H]: ΔH 13.8 kcal/mol
  broken: C-H in CN(C)CC(=O)CCCO 78.4, Cl-H in hydrogen chloride, Cl 103.0
  formed: C-Cl in CN(C)C(Cl)C(=O)CCCO 63.5, H-H in hydrogen, [H][H] 104.1